# Conformers, computed (gas phase, atoms numbered as in the SMILES, hydrogens last, from a machine-learned potential, ±0.4 kJ/mol)

## C[C@@H](CC(N)=O)c1cnnc(C=O)c1

conformer: shape, energy above the lowest (kJ/mol)
1: C1-C2-C3-C4 -172°; C2-C3-C4-N5 -147°; C3-C4-N5-H21 3°; C1-C2-C7-C8 132°; N10-C11-C12-O13 179°, 0.00
2: C1-C2-C3-C4 -171°; C2-C3-C4-N5 -144°; C3-C4-N5-H21 -179°; C1-C2-C7-C8 136°; N10-C11-C12-O13 179°, 0.01
3: C1-C2-C3-C4 -172°; C2-C3-C4-N5 -148°; C3-C4-N5-H21 2°; C1-C2-C7-C8 -54°; N10-C11-C12-O13 178°, 2.41
4: C1-C2-C3-C4 -69°; C2-C3-C4-N5 148°; C3-C4-N5-H21 4°; C1-C2-C7-C8 100°; N10-C11-C12-O13 180°, 3.51
5: C1-C2-C3-C4 -66°; C2-C3-C4-N5 152°; C3-C4-N5-H21 6°; C1-C2-C7-C8 -57°; N10-C11-C12-O13 -180°, 4.58

## CC(C)[C@@H]1CCCC[C@@H]1Cc1ccccc1

1: C1-C2-C4-C5 -151°; C8-C9-C10-C11 65°; C9-C10-C11-C12 -106°; C2 on C4 axial; C10 on C9 equatorial, 0.00
2: C1-C2-C4-C5 45°; C8-C9-C10-C11 178°; C9-C10-C11-C12 -60°; C2 on C4 axial; C10 on C9 equatorial, 1.72
3: C1-C2-C4-C5 63°; C8-C9-C10-C11 65°; C9-C10-C11-C12 -105°; C2 on C4 axial; C10 on C9 equatorial, 3.21
4: C1-C2-C4-C5 -146°; C8-C9-C10-C11 62°; C9-C10-C11-C12 71°; C2 on C4 axial; C10 on C9 equatorial, 10.16

## CN[C@@H]1CCCC[C@@H]2[C@@H](C1)[C@@H]([N+](=O)[O-])O[C@H]2C(=O)OC

1: C1-N2-C3-C4 -167°; C9-C11-N12-O13 84°; O15-C16-C17-O18 154°; C16-C17-O19-C20 180°, 0.00
2: C1-N2-C3-C4 -158°; C9-C11-N12-O13 75°; O15-C16-C17-O18 157°; C16-C17-O19-C20 179°, 2.04
3: C1-N2-C3-C4 -57°; C9-C11-N12-O13 83°; O15-C16-C17-O18 154°; C16-C17-O19-C20 179°, 2.31
4: C1-N2-C3-C4 -74°; C9-C11-N12-O13 80°; O15-C16-C17-O18 152°; C16-C17-O19-C20 180°, 4.50
5: C1-N2-C3-C4 -167°; C9-C11-N12-O13 78°; O15-C16-C17-O18 -13°; C16-C17-O19-C20 179°, 5.58

## CN[C@@H]1CCCC[C@@H]2[C@H](C1)[C@@H]([N+](=O)[O-])O[C@H]2C(=O)OC

1: C1-N2-C3-C4 -169°; C9-C11-N12-O13 91°; O15-C16-C17-O18 152°; C16-C17-O19-C20 180°, 0.00
2: C1-N2-C3-C4 -61°; C9-C11-N12-O13 96°; O15-C16-C17-O18 150°; C16-C17-O19-C20 180°, 8.79
3: C1-N2-C3-C4 -166°; C9-C11-N12-O13 81°; O15-C16-C17-O18 123°; C16-C17-O19-C20 174°, 16.74
4: C1-N2-C3-C4 63°; C9-C11-N12-O13 97°; O15-C16-C17-O18 147°; C16-C17-O19-C20 179°, 24.12